**Computed heats of reaction (isolated molecules, 298.15 K, ±2 kJ/mol)**

reaction,type,reaction enthalpy (kJ/mol),Gibbs energy of reaction (kJ/mol),log10 K
CCC(C)CCl = C=C(C)CC + Cl,loss of hydrogen chloride,54.1,9.2,-1.6
CCC(C)CCl + C = CCC(C)C + CCl,exchange of groups with methane,21.3,15.1,-2.6
CCC(C)CCl + ClCl = CCC(CCl)CCl + Cl,chlorination of a saturated carbon,-120.6,-118.6,20.8
CCC(C)CCl + ClCl = CCC(C)C(Cl)Cl + Cl,chlorination of a saturated carbon,-114.3,-111.7,19.6
CCC(C)CCl + O = CCC(C)CO + Cl,exchange of chlorine for hydroxyl,29.8,30.2,-5.3